Calculated conformers (isolated molecules, atoms numbered as in the SMILES, hydrogens last, from a machine-learned potential, ±0.1 kcal/mol)

CNCn1cc(F)c([C@@H](O)Sc2ncsn2)n1:

conformer: shape | energy above the lowest (kcal/mol)
1: C1-N2-C3-N4 -56°; N2-C3-N4-C5 108°; C6-C8-C9-O10 141°; C8-C9-O10-H26 68°; C8-C9-S11-C12 -63°; hydrogen bond O10-H···N13 2.01 Å | 0.00
2: C1-N2-C3-N4 -57°; N2-C3-N4-C5 109°; C6-C8-C9-O10 -53°; C8-C9-O10-H26 -176°; C8-C9-S11-C12 175°; hydrogen bond O10-H···N13 2.03 Å | 0.15
3: C1-N2-C3-N4 -56°; N2-C3-N4-C5 107°; C6-C8-C9-O10 145°; C8-C9-O10-H26 39°; C8-C9-S11-C12 162° | 0.78
4: C1-N2-C3-N4 -57°; N2-C3-N4-C5 108°; C6-C8-C9-O10 149°; C8-C9-O10-H26 39°; C8-C9-S11-C12 168°; hydrogen bond O10-H···N17 2.29 Å | 1.15
5: C1-N2-C3-N4 -58°; N2-C3-N4-C5 -77°; C6-C8-C9-O10 149°; C8-C9-O10-H26 40°; C8-C9-S11-C12 167° | 2.07

CNCn1nc(S(C)(=O)=O)nc1SC:

1: C1-N2-C3-N4 58°; N2-C3-N4-N5 67°; N5-C6-S7-C8 -2°; N11-C12-S13-C14 -1° | 0.00
2: C1-N2-C3-N4 -58°; N2-C3-N4-N5 98°; N5-C6-S7-C8 0°; N11-C12-S13-C14 2° | 0.20
3: C1-N2-C3-N4 -58°; N2-C3-N4-N5 98°; N5-C6-S7-C8 -132°; N11-C12-S13-C14 6° | 0.42
4: C1-N2-C3-N4 76°; N2-C3-N4-N5 -118°; N5-C6-S7-C8 3°; N11-C12-S13-C14 -16° | 2.20